## Bond lengths and angles (computed, isolated molecules, atoms numbered as in the SMILES, hydrogens last)

### CC[C@@H](Cl)CCF

bond	length (Å)
C1-C2	1.520
C2-C3	1.517
C3-Cl4	1.804
C3-C5	1.518
C5-C6	1.508
C6-F7	1.392

angle	value (degrees)
C1-C2-C3	113.9
C2-C3-Cl4	109.7
C2-C3-C5	112.6
Cl4-C3-C5	109.0
C3-C5-C6	113.8
C5-C6-F7	109.2

### COc1ccc2[nH]ccc2c1

bond	length (Å)
C1-O2	1.411
O2-C3	1.366
C3:C4	1.412
C4:C5	1.378
C5:C6	1.397
C6:N7	1.376
N7:C8	1.374
C8:C9	1.368
C9:C10	1.432
C10:C11	1.408
C11:C3	1.382
C10:C6	1.406

angle	value (degrees)
C1-O2-C3	116.5
O2-C3-C4	114.3
O2-C3-C11	124.4
C4-C3-C11	121.3
C3-C4-C5	121.2
C4-C5-C6	117.7
C5-C6-N7	130.5
C5-C6-C10	121.9
N7-C6-C10	107.6
C6-N7-C8	109.0
N7-C8-C9	109.5
C8-C9-C10	106.9
C9-C10-C11	133.3
C9-C10-C6	106.9

### COC(=O)c1ccc(N)c(OC)c1

bond	length (Å)
C1-O2	1.429
O2-C3	1.345
C3=O4	1.209
C3-C5	1.477
C5:C6	1.389
C6:C7	1.390
C7:C8	1.391
C8-N9	1.383
C8:C10	1.410
C10-O11	1.364
O11-C12	1.416
C10:C13	1.380
C13:C5	1.401

angle	value (degrees)
C1-O2-C3	114.2
O2-C3-O4	122.8
O2-C3-C5	112.6
O4-C3-C5	124.6
C3-C5-C6	122.7
C3-C5-C13	117.4
C6-C5-C13	120.0
C5-C6-C7	119.9
C6-C7-C8	120.9
C7-C8-N9	122.4
C7-C8-C10	118.7
N9-C8-C10	118.8
C8-C10-O11	114.3
C8-C10-C13	120.6

### C[C@@H]1CCC[C@]1(C(=O)Nc1cnc(NN)c2nsnc12)[Si](C)(C)C

bond	length (Å)
C1-C2	1.526
C2-C3	1.535
C3-C4	1.542
C4-C5	1.546
C5-C6	1.541
C6-C7	1.525
C7=O8	1.218
C7-N9	1.372
N9-C10	1.396
C10:C11	1.372
C11:N12	1.378
N12:C13	1.304
C13-N14	1.366
N14-N15	1.407
C13:C16	1.438
C16:N17	1.336
N17:S18	1.614
S18:N19	1.617
N19:C20	1.340
C6-Si21	1.914
Si21-C22	1.875
Si21-C23	1.870
Si21-C24	1.867
C6-C2	1.554
C20:C10	1.425
C20:C16	1.418

angle	value (degrees)
C1-C2-C3	110.8
C1-C2-C6	113.7
C3-C2-C6	101.5
C2-C3-C4	105.0
C3-C4-C5	105.9
C4-C5-C6	105.4
C5-C6-C7	107.9
C5-C6-Si21	112.8
C5-C6-C2	102.0
C7-C6-Si21	106.2
C7-C6-C2	110.0
Si21-C6-C2	117.8
C6-C7-O8	123.9
C6-C7-N9	114.4

### C#C[C@@H]1CCC[C@@H](F)[C@@H]1/C=C/C=N/O

bond	length (Å)
C1#C2	1.206
C2-C3	1.461
C3-C4	1.534
C4-C5	1.524
C5-C6	1.525
C6-C7	1.514
C7-F8	1.400
C7-C9	1.528
C9-C10	1.497
C10=C11	1.339
C11-C12	1.448
C12=N13	1.280
N13-O14	1.398
C9-C3	1.547

angle	value (degrees)
C1-C2-C3	178.8
C2-C3-C4	111.6
C2-C3-C9	110.9
C4-C3-C9	111.6
C3-C4-C5	110.7
C4-C5-C6	111.4
C5-C6-C7	111.5
C6-C7-F8	108.1
C6-C7-C9	113.5
F8-C7-C9	107.6
C7-C9-C10	110.7
C7-C9-C3	109.3
C10-C9-C3	112.8
C9-C10-C11	123.6

### C#C[C@@H]1CCC[C@@H](F)[C@@H]1/C=C\C=N/O

bond	length (Å)
C1#C2	1.206
C2-C3	1.467
C3-C4	1.535
C4-C5	1.523
C5-C6	1.526
C6-C7	1.513
C7-F8	1.393
C7-C9	1.525
C9-C10	1.497
C10=C11	1.342
C11-C12	1.453
C12=N13	1.284
N13-O14	1.401
C9-C3	1.548

angle	value (degrees)
C1-C2-C3	178.9
C2-C3-C4	110.7
C2-C3-C9	111.8
C4-C3-C9	110.2
C3-C4-C5	111.2
C4-C5-C6	110.7
C5-C6-C7	110.9
C6-C7-F8	108.6
C6-C7-C9	112.1
F8-C7-C9	108.2
C7-C9-C10	111.6
C7-C9-C3	109.7
C10-C9-C3	111.5
C9-C10-C11	126.9